# Computed tautomeric equilibria (gas phase, 298.15 K, from a machine-learned potential, ±0.7 kcal/mol)

{"tautomer_a": "O=S(=O)(NCCl)C1=CC=CC(=S)C1", "tautomer_b": "O=S(=O)(NCCl)c1cccc(S)c1", "delta_h_a_to_b_kcal_per_mol": -23.7, "delta_g_a_to_b_kcal_per_mol": -23.8}
{"tautomer_a": "O=S(=O)(NCF)C1=CC=CC(=S)C1", "tautomer_b": "O=S(=O)(NCF)c1cccc(S)c1", "delta_h_a_to_b_kcal_per_mol": -23.9, "delta_g_a_to_b_kcal_per_mol": -23.9}
{"tautomer_a": "O=C1C=CC=C(S(=O)(=O)NCO)C1", "tautomer_b": "O=S(=O)(NCO)c1cccc(O)c1", "delta_h_a_to_b_kcal_per_mol": -17.1, "delta_g_a_to_b_kcal_per_mol": -16.4}
{"tautomer_a": "O=C1C=CC=C(S(=O)(=O)NCc2ccccc2)C1", "tautomer_b": "O=S(=O)(NCc1ccccc1)c1cccc(O)c1", "delta_h_a_to_b_kcal_per_mol": -18.8, "delta_g_a_to_b_kcal_per_mol": -18.0}
{"tautomer_a": "O=S(=O)(NC=[N+]([O-])O)c1cccc(C2CC2)c1", "tautomer_b": "O=[N+]([O-])CNS(=O)(=O)c1cccc(C2CC2)c1", "delta_h_a_to_b_kcal_per_mol": -12.6, "delta_g_a_to_b_kcal_per_mol": -12.2}
{"tautomer_a": "O=S(=O)(NC=[N+]([O-])O)c1cccc(F)c1", "tautomer_b": "O=[N+]([O-])CNS(=O)(=O)c1cccc(F)c1", "delta_h_a_to_b_kcal_per_mol": -11.9, "delta_g_a_to_b_kcal_per_mol": -11.6}
{"tautomer_a": "O=[N+]([O-])c1cccc(S(=O)(=O)NC=[N+]([O-])O)c1", "tautomer_b": "O=[N+]([O-])CNS(=O)(=O)c1cccc([N+](=O)[O-])c1", "delta_h_a_to_b_kcal_per_mol": -11.9, "delta_g_a_to_b_kcal_per_mol": -11.6}
{"tautomer_a": "C=C(O)CCOS(=O)(=O)c1ccccc1", "tautomer_b": "CC(=O)CCOS(=O)(=O)c1ccccc1", "delta_h_a_to_b_kcal_per_mol": -11.1, "delta_g_a_to_b_kcal_per_mol": -11.2}
{"tautomer_a": "CC(O)=CCOS(=O)(=O)c1ccccc1", "tautomer_b": "CC(=O)CCOS(=O)(=O)c1ccccc1", "delta_h_a_to_b_kcal_per_mol": -8.3, "delta_g_a_to_b_kcal_per_mol": -8.6}
{"tautomer_a": "C=C(O)COS(=O)(=O)c1ccccc1", "tautomer_b": "CC(=O)COS(=O)(=O)c1ccccc1", "delta_h_a_to_b_kcal_per_mol": -9.6, "delta_g_a_to_b_kcal_per_mol": -10.5}
{"tautomer_a": "CC(O)=COS(=O)(=O)c1ccccc1", "tautomer_b": "CC(=O)COS(=O)(=O)c1ccccc1", "delta_h_a_to_b_kcal_per_mol": -7.3, "delta_g_a_to_b_kcal_per_mol": -8.0}
{"tautomer_a": "CC(O)=NCOS(=O)(=O)c1ccccc1", "tautomer_b": "CC(=O)NCOS(=O)(=O)c1ccccc1", "delta_h_a_to_b_kcal_per_mol": -14.0, "delta_g_a_to_b_kcal_per_mol": -14.2}
{"tautomer_a": "C=C(O)NCOS(=O)(=O)c1ccccc1", "tautomer_b": "CC(=O)NCOS(=O)(=O)c1ccccc1", "delta_h_a_to_b_kcal_per_mol": -24.7, "delta_g_a_to_b_kcal_per_mol": -25.3}
{"tautomer_a": "C=C(O)OCOS(=O)(=O)c1ccccc1", "tautomer_b": "CC(=O)OCOS(=O)(=O)c1ccccc1", "delta_h_a_to_b_kcal_per_mol": -25.6, "delta_g_a_to_b_kcal_per_mol": -25.9}
{"tautomer_a": "COC(O)=COS(=O)(=O)c1ccccc1", "tautomer_b": "COC(=O)COS(=O)(=O)c1ccccc1", "delta_h_a_to_b_kcal_per_mol": -24.3, "delta_g_a_to_b_kcal_per_mol": -24.2}